Enthalpies of homolysis, computed (isolated molecules, 298.15 K, some bonds left out, from a machine-learned potential, ±2 kJ/mol)

COC(=O)c1cc(F)[nH]n1

bond	radicals formed	enthalpy of homolysis (kJ/mol)
C-O	methyl radical, [CH3] + [O]C(=O)c1cc(F)[nH]n1	371
C-O	methoxy radical, C[O] + O=[C]c1cc(F)[nH]n1	419
C-C	CO[C]=O + Fc1c[c]n[nH]1	460
C-F	COC(=O)c1c[c][nH]n1 + fluorine atom, [F]	536
C-H	[CH2]OC(=O)c1cc(F)[nH]n1 + hydrogen atom, [H]	415
C-H	COC(=O)c1[c]c(F)[nH]n1 + hydrogen atom, [H]	517
N-H	COC(=O)C1=N[N]C(F)=C1 + hydrogen atom, [H]	432

O=C(O)CC(=O)c1ncon1

bond	radicals formed	enthalpy of homolysis (kJ/mol)
C-O	O=[C]CC(=O)c1ncon1 + hydroxyl radical, [OH]	457
C-C	O=[C]O + [CH2]C(=O)c1ncon1	351
C-C	[CH2]C(=O)O + O=[C]c1ncon1	341
C-C	O=[C]CC(=O)O + [c]1ncon1	425
O-H	[O]C(=O)CC(=O)c1ncon1 + hydrogen atom, [H]	465
C-H	O=C(O)[CH]C(=O)c1ncon1 + hydrogen atom, [H]	385
C-H	O=C(O)CC(=O)c1n[c]on1 + hydrogen atom, [H]	502

C=CC1CCC(C#N)CC1C(F)(F)F

bond	radicals formed	enthalpy of homolysis (kJ/mol)
C-C	vinyl radical, [CH]=C + N#CC1CC[CH]C(C(F)(F)F)C1	413
C-C	C=CC1CC[CH]CC1C(F)(F)F + [C]#N	501
C-C	C=CC1[CH]CC(C#N)CC1 + F[C](F)F	412
C-F	C=CC1CCC(C#N)CC1[C](F)F + fluorine atom, [F]	530
C-H	[CH]=CC1CCC(C#N)CC1C(F)(F)F + hydrogen atom, [H]	466
C-H	C=[C]C1CCC(C#N)CC1C(F)(F)F + hydrogen atom, [H]	458
C-H	C=C[C]1CCC(C#N)CC1C(F)(F)F + hydrogen atom, [H]	361
C-H	C=CC1[CH]CC(C#N)CC1C(F)(F)F + hydrogen atom, [H]	419
C-H	C=CC1C[CH]C(C#N)CC1C(F)(F)F + hydrogen atom, [H]	421
C-H	C=CC1CC[C](C#N)CC1C(F)(F)F + hydrogen atom, [H]	382
C-H	C=CC1CCC(C#N)[CH]C1C(F)(F)F + hydrogen atom, [H]	425
C-H	C=CC1CCC(C#N)C[C]1C(F)(F)F + hydrogen atom, [H]	419

N#CCC(=O)Nc1cccc(C(N)=O)c1

bond	radicals formed	enthalpy of homolysis (kJ/mol)
C-C	[C]#N + [CH2]C(=O)Nc1cccc(C(N)=O)c1	482
C-C	[CH2]C#N + NC(=O)c1cccc(N[C]=O)c1	334
C-N	N#CC[C]=O + [NH]c1cccc(C(N)=O)c1	368
C-N	N#CCC([NH])=O + NC(=O)c1c[c]ccc1	476
C-C	N#CCC(=O)Nc1c[c]ccc1 + N[C]=O	423
C-N	N#CCC(=O)Nc1cccc([C]=O)c1 + amino radical, [NH2]	414
C-H	N#C[CH]C(=O)Nc1cccc(C(N)=O)c1 + hydrogen atom, [H]	381
N-H	N#CCC(=O)[N]c1cccc(C(N)=O)c1 + hydrogen atom, [H]	418
C-H	N#CCC(=O)Nc1[c]ccc(C(N)=O)c1 + hydrogen atom, [H]	476
C-H	N#CCC(=O)Nc1c[c]cc(C(N)=O)c1 + hydrogen atom, [H]	474
C-H	N#CCC(=O)Nc1cc[c]c(C(N)=O)c1 + hydrogen atom, [H]	469
N-H	N#CCC(=O)Nc1cccc(C([NH])=O)c1 + hydrogen atom, [H]	465
C-H	N#CCC(=O)Nc1[c]c(C(N)=O)ccc1 + hydrogen atom, [H]	463

O=CC(O)=CC(=O)CC(F)F

bond	radicals formed	enthalpy of homolysis (kJ/mol)
C-O	O=C[C]=CC(=O)CC(F)F + hydroxyl radical, [OH]	496
C-C	[CH]=C(O)C=O + O=[C]CC(F)F	434
C-C	O=[C]C=C(O)C=O + [CH2]C(F)F	365
C-C	[CH2]C(=O)C=C(O)C=O + F[CH]F	366
C-F	O=CC(O)=CC(=O)C[CH]F + fluorine atom, [F]	504
C-H	O=[C]C(O)=CC(=O)CC(F)F + hydrogen atom, [H]	389
O-H	[O]C(C=O)=CC(=O)CC(F)F + hydrogen atom, [H]	408
C-H	O=CC(O)=[C]C(=O)CC(F)F + hydrogen atom, [H]	487
C-H	O=CC(O)=CC(=O)[CH]C(F)F + hydrogen atom, [H]	401
C-H	O=CC(O)=CC(=O)C[C](F)F + hydrogen atom, [H]	430

CP(C)c1cccc(C(O)CC(N)c2ccccc2CO)c1

bond	radicals formed	enthalpy of homolysis (kJ/mol)
C-P	methyl radical, [CH3] + C[P]c1cccc(C(O)CC(N)c2ccccc2CO)c1	297
C-P	C[P]C + NC(CC(O)c1c[c]ccc1)c1ccccc1CO	355
C-C	CP(C)c1c[c]ccc1 + NC(C[CH]O)c1ccccc1CO	418
C-O	CP(C)c1cccc([CH]CC(N)c2ccccc2CO)c1 + hydroxyl radical, [OH]	365
C-C	CP(C)c1cccc([CH]O)c1 + [CH2]C(N)c1ccccc1CO	322
C-C	[CH2]C(O)c1cccc(P(C)C)c1 + N[CH]c1ccccc1CO	314
C-N	CP(C)c1cccc(C(O)C[CH]c2ccccc2CO)c1 + amino radical, [NH2]	324
C-C	CP(C)c1cccc(C(O)C[CH]N)c1 + OCc1[c]cccc1	405
C-C	CP(C)c1cccc(C(O)CC(N)c2[c]cccc2)c1 + [CH2]O	414
C-O	[CH2]c1ccccc1C(N)CC(O)c1cccc(P(C)C)c1 + hydroxyl radical, [OH]	350
C-H	[CH2]P(C)c1cccc(C(O)CC(N)c2ccccc2CO)c1 + hydrogen atom, [H]	406
C-H	CP(C)c1[c]ccc(C(O)CC(N)c2ccccc2CO)c1 + hydrogen atom, [H]	456
C-H	CP(C)c1c[c]cc(C(O)CC(N)c2ccccc2CO)c1 + hydrogen atom, [H]	469
C-H	CP(C)c1cc[c]c(C(O)CC(N)c2ccccc2CO)c1 + hydrogen atom, [H]	474
C-H	CP(C)c1cccc([C](O)CC(N)c2ccccc2CO)c1 + hydrogen atom, [H]	349
O-H	CP(C)c1cccc(C([O])CC(N)c2ccccc2CO)c1 + hydrogen atom, [H]	438
C-H	CP(C)c1cccc(C(O)[CH]C(N)c2ccccc2CO)c1 + hydrogen atom, [H]	420
C-H	CP(C)c1cccc(C(O)C[C](N)c2ccccc2CO)c1 + hydrogen atom, [H]	349
N-H	CP(C)c1cccc(C(O)CC([NH])c2ccccc2CO)c1 + hydrogen atom, [H]	422
C-H	CP(C)c1cccc(C(O)CC(N)c2[c]cccc2CO)c1 + hydrogen atom, [H]	465
C-H	CP(C)c1cccc(C(O)CC(N)c2c[c]ccc2CO)c1 + hydrogen atom, [H]	472
C-H	CP(C)c1cccc(C(O)CC(N)c2cc[c]cc2CO)c1 + hydrogen atom, [H]	472
C-H	CP(C)c1cccc(C(O)CC(N)c2ccc[c]c2CO)c1 + hydrogen atom, [H]	470
C-H	CP(C)c1cccc(C(O)CC(N)c2ccccc2[CH]O)c1 + hydrogen atom, [H]	331
O-H	CP(C)c1cccc(C(O)CC(N)c2ccccc2C[O])c1 + hydrogen atom, [H]	436
C-H	CP(C)c1[c]c(C(O)CC(N)c2ccccc2CO)ccc1 + hydrogen atom, [H]	463

NCCCCCO[N+](=O)[O-]

bond	radicals formed	enthalpy of homolysis (kJ/mol)
C-N	amino radical, [NH2] + [CH2]CCCCO[N+](=O)[O-]	357
C-C	[CH2]N + [CH2]CCCO[N+](=O)[O-]	342
C-C	[CH2]CN + [CH2]CCO[N+](=O)[O-]	375
C-C	[CH2]CCN + [CH2]CO[N+](=O)[O-]	377
C-C	[CH2]CCCN + [CH2]O[N+](=O)[O-]	379
C-O	[CH2]CCCCN + [O][N+](=O)[O-]	350
N-H	[NH]CCCCCO[N+](=O)[O-] + hydrogen atom, [H]	414
C-H	N[CH]CCCCO[N+](=O)[O-] + hydrogen atom, [H]	386
C-H	NC[CH]CCCO[N+](=O)[O-] + hydrogen atom, [H]	415
C-H	NCC[CH]CCO[N+](=O)[O-] + hydrogen atom, [H]	414
C-H	NCCC[CH]CO[N+](=O)[O-] + hydrogen atom, [H]	416
N-O	NCCCCC[O] + O=[N+][O-]	174

CC(=O)OCCC(=O)O

bond	radicals formed	enthalpy of homolysis (kJ/mol)
C-C	methyl radical, [CH3] + O=[C]OCCC(=O)O	397
C-O	acetyl radical, C[C]=O + [O]CCC(=O)O	418
C-O	CC([O])=O + [CH2]CC(=O)O	370
C-C	[CH2]OC(C)=O + [CH2]C(=O)O	358
C-C	[CH2]COC(C)=O + O=[C]O	391
C-O	CC(=O)OCC[C]=O + hydroxyl radical, [OH]	459
C-H	[CH2]C(=O)OCCC(=O)O + hydrogen atom, [H]	412
C-H	CC(=O)O[CH]CC(=O)O + hydrogen atom, [H]	413
C-H	CC(=O)OC[CH]C(=O)O + hydrogen atom, [H]	401
O-H	CC(=O)OCCC([O])=O + hydrogen atom, [H]	460